Distorted molecules: calculated positions (Å) and forces (kcal/mol/Å, ±0.2); atoms in the order of the SMILES, hydrogens last

**N#CCCC(=O)[C@H](O)F**

Energy above the relaxed shape: 55.4 kcal/mol

15
positions, forces
N 1.358 1.855 -3.342 0.0 -0.5 0.2
C 1.217 1.033 -2.541 -0.4 0.9 0.3
C 1.019 0.019 -1.507 -0.2 -2.8 2.1
C 0.085 0.527 -0.414 -1.3 9.1 9.2
C -0.100 -0.489 0.673 -4.0 -48.6 -33.7
O 0.477 -1.552 0.706 44.9 -19.6 -8.9
C -1.153 -0.469 1.650 -18.4 278.9 47.4
O -1.074 -1.077 2.773 3.0 -93.4 12.7
F -2.349 -0.197 1.113 -41.1 -36.2 -23.0
H 1.985 -0.251 -1.086 0.3 0.0 -0.1
H 0.611 -0.880 -1.966 0.2 -0.1 -0.3
H -0.897 0.783 -0.814 0.0 -0.4 0.7
H 0.475 1.441 0.039 -0.6 0.0 -1.4
H -1.018 0.836 2.180 9.4 -56.3 -35.3
H -0.670 -1.879 2.412 8.2 -31.0 30.0

**NC(=O)COC(=O)Cc1ccc([N+](=O)[O-])cc1**

Energy above the relaxed shape: 75.2 kcal/mol

27
positions, forces
N 1.693 1.139 0.904 99.6 46.0 -23.8
C 2.613 1.808 0.073 38.2 -35.1 53.6
O 3.772 2.066 0.486 -69.3 -3.3 -31.5
C 2.209 2.045 -1.380 0.1 42.0 42.2
O 0.916 1.465 -1.669 26.1 174.2 65.1
C 0.882 0.335 -2.108 32.8 -172.5 -98.1
O 1.861 -0.344 -2.471 -46.0 25.1 21.4
C -0.578 -0.109 -2.205 88.5 -101.5 -28.1
C -0.968 -0.511 -0.919 -63.9 -61.1 178.1
C -0.568 -1.804 -0.211 82.3 66.1 -250.6
C -0.811 -2.182 0.957 -85.1 12.4 183.3
C -1.661 -1.238 1.726 51.5 -98.9 -18.7
N -1.970 -1.700 3.058 -58.5 53.2 66.2
O -1.621 -2.773 3.524 11.4 2.3 -25.4
O -2.685 -0.894 3.756 31.3 -28.5 -35.1
C -2.159 -0.122 1.160 -33.2 -1.7 143.9
C -1.816 0.245 -0.027 67.8 16.1 -180.6
H 2.006 1.041 1.846 -5.5 -3.8 6.4
H 0.809 0.977 0.602 -68.4 -13.3 -13.8
H 2.997 1.695 -1.977 15.1 -22.0 -22.4
H 2.256 3.165 -1.470 -22.7 -24.7 -6.4
H -1.124 0.573 -2.643 -65.9 91.4 -38.2
H -0.654 -0.975 -2.893 11.1 6.6 8.3
H 0.123 -2.395 -0.880 -18.9 6.7 19.1
H -0.537 -3.091 1.475 6.0 0.5 -8.9
H -2.667 0.534 1.859 -10.4 -0.2 -8.5
H -2.143 1.140 -0.488 -14.0 23.9 2.6

**CC(=O)CC(=O)/C=C/[C@H](O)c1ccco1**

Energy above the relaxed shape: 12.8 kcal/mol

27
positions, forces
C -1.654 2.224 2.693 21.0 6.9 35.5
C -0.757 2.082 1.506 -12.7 -24.8 -24.0
O -1.202 1.865 0.379 12.5 10.3 24.8
C 0.738 2.055 1.768 -15.7 -16.6 72.2
C 1.136 0.624 2.247 -9.7 -2.2 35.4
O 1.166 0.352 3.473 0.3 13.6 -69.4
C 1.366 -0.417 1.202 2.4 -9.9 55.3
C 1.245 -0.247 -0.095 -3.5 22.4 -7.3
C 1.389 -1.302 -1.093 44.0 -34.7 -2.2
O 2.459 -0.871 -1.993 -21.4 -21.3 -10.3
C 0.130 -1.547 -1.807 33.9 1.6 9.9
C -1.022 -0.906 -1.744 -60.7 -32.8 -52.0
C -1.878 -1.612 -2.762 22.2 25.0 29.2
C -1.071 -2.560 -3.281 -27.5 -19.0 -32.8
O 0.154 -2.544 -2.731 8.1 -0.4 7.0
H -1.345 1.559 3.549 -1.7 11.6 -22.6
H -2.677 2.041 2.463 -14.6 -2.3 -8.5
H -1.543 3.249 3.096 -2.3 -8.1 -4.6
H 0.980 2.682 2.664 -2.9 -5.5 -22.7
H 1.249 2.323 0.910 24.9 14.7 -36.6
H 1.573 -1.384 1.665 0.9 2.6 -8.4
H 1.021 0.731 -0.483 -2.1 5.1 -4.5
H 1.749 -2.253 -0.596 -11.0 19.2 -9.5
H 2.368 -1.470 -2.765 6.5 15.6 14.3
H -1.368 -0.116 -1.147 1.0 19.6 16.7
H -2.892 -1.339 -3.010 3.2 -6.5 -1.7
H -1.242 -3.321 -4.065 4.8 15.9 16.9

**Clc1ccc(/C=C/C=C/C2CCC2)cc1**

Energy above the relaxed shape: 16.3 kcal/mol

30
positions, forces
Cl -5.123 5.118 -1.680 5.4 -7.2 -0.6
C -3.948 3.842 -1.550 4.1 -6.5 2.2
C -3.751 2.929 -2.591 -46.6 35.3 -10.2
C -2.842 1.936 -2.474 36.1 -30.7 3.8
C -2.031 1.794 -1.333 -20.5 22.1 2.6
C -1.087 0.717 -1.276 50.6 -41.1 30.9
C -0.277 0.323 -0.191 -73.1 62.5 -33.5
C 0.588 -0.753 -0.230 44.7 -38.1 5.4
C 1.371 -1.091 0.826 2.9 -29.5 -28.4
C 2.315 -2.254 0.866 -28.5 -2.2 -19.4
C 3.726 -2.037 1.353 35.7 31.7 2.9
C 3.685 -3.403 2.016 5.1 -21.1 17.6
C 2.139 -3.325 2.031 47.9 -22.1 -107.3
C -2.251 2.740 -0.295 33.6 -44.7 -4.7
C -3.187 3.708 -0.383 -25.5 48.6 15.1
H -4.404 2.994 -3.471 10.3 1.0 8.4
H -2.688 1.232 -3.286 -3.6 1.9 0.8
H -0.952 0.082 -2.178 -7.1 14.3 11.6
H -0.366 0.872 0.755 2.1 -4.1 -8.0
H 0.704 -1.323 -1.154 -3.5 2.9 3.3
H 1.276 -0.564 1.730 -3.2 19.5 25.6
H 2.334 -2.733 -0.133 -2.5 -0.3 12.4
H 3.702 -1.245 2.134 4.3 -8.4 -10.1
H 4.548 -1.778 0.609 -24.9 -9.3 20.9
H 4.046 -4.185 1.331 -4.8 4.3 6.5
H 4.145 -3.547 3.006 2.7 3.2 -10.6
H 1.757 -2.875 2.827 -34.3 41.6 82.5
H 1.589 -4.206 1.760 -6.4 -9.4 0.5
H -1.642 2.655 0.592 -0.7 2.6 3.0
H -3.309 4.426 0.468 -0.3 -16.7 -23.4

**COC[C@H]1NC(=O)[C@@H]1Cc1ccccc1**

Energy above the relaxed shape: 137.2 kcal/mol

30
positions, forces
C -3.029 2.617 2.381 118.9 38.7 -32.6
O -2.293 1.869 1.395 -110.1 -22.1 -30.7
C -0.973 1.745 1.518 11.5 104.0 105.7
C -0.403 1.011 0.492 60.4 -84.9 -76.5
N -0.274 1.611 -0.878 -78.1 -4.5 34.0
C 1.022 1.608 -0.944 144.6 15.2 -127.3
O 1.884 1.881 -1.993 -105.7 -28.6 134.5
C 1.149 0.999 0.454 44.2 -49.7 -7.9
C 1.968 -0.444 0.462 9.6 91.6 -91.2
C 1.304 -1.385 -0.468 14.2 -49.7 -31.5
C 0.582 -2.567 -0.015 45.0 140.4 150.7
C -0.176 -3.256 -0.784 -54.0 -192.4 -97.3
C 0.013 -3.460 -2.270 130.8 230.5 124.2
C 0.895 -2.364 -2.820 -63.5 -46.2 223.2
C 1.523 -1.343 -1.840 -54.7 -76.0 -61.0
H -3.971 2.904 2.108 -64.0 -19.2 -17.1
H -2.828 2.223 3.355 -8.4 -0.4 14.3
H -2.542 3.611 2.181 -1.6 -4.7 34.3
H -0.517 2.787 1.637 -2.3 -17.1 -13.5
H -0.758 1.349 2.509 11.9 -18.7 4.7
H -0.794 -0.063 0.481 6.4 33.0 -8.2
H -1.054 1.897 -1.435 4.9 5.1 -16.7
H 1.712 1.620 1.118 -3.3 14.6 15.0
H 2.109 -0.806 1.399 1.5 -23.1 64.8
H 3.018 -0.110 0.049 -44.8 -17.4 16.2
H 0.437 -2.522 1.249 8.8 -16.3 -83.6
H -0.589 -4.271 -0.319 3.0 57.1 -16.1
H -0.516 -4.131 -2.692 -75.1 -102.5 -78.5
H 0.999 -2.392 -3.774 30.7 12.8 -138.6
H 2.077 -0.673 -2.433 19.1 30.4 6.6

**COCCC(=O)c1cccs1**

Energy above the relaxed shape: 5.5 kcal/mol

21
positions, forces
C -3.472 -0.241 -2.329 -5.2 14.8 -29.9
O -2.569 -0.583 -1.343 2.4 -8.7 16.6
C -1.460 0.260 -1.333 14.2 12.4 -26.1
C -0.548 -0.147 -0.223 17.9 -11.4 3.7
C 0.701 0.692 -0.128 5.1 10.8 -21.3
O 0.898 1.599 -0.934 2.0 -11.0 18.0
C 1.695 0.342 0.911 13.0 34.9 -22.0
C 1.664 -0.641 1.828 4.4 -28.0 28.9
C 2.793 -0.676 2.695 17.0 53.3 -29.5
C 3.693 0.364 2.398 -61.0 -32.2 -23.2
S 3.167 1.308 1.049 -14.1 -17.4 10.4
H -4.293 -0.924 -2.295 -10.3 -11.1 3.0
H -3.042 -0.292 -3.356 0.1 0.1 13.2
H -3.874 0.772 -2.201 2.9 -0.1 2.1
H -1.732 1.317 -1.232 -4.7 -1.8 1.7
H -0.935 0.184 -2.316 -3.7 1.4 13.1
H -1.033 -0.136 0.731 -12.6 3.0 13.6
H -0.234 -1.183 -0.353 0.3 -3.0 -2.7
H 0.872 -1.370 1.923 -2.9 2.7 -2.9
H 2.934 -1.324 3.510 1.9 -18.5 16.4
H 4.601 0.546 2.863 33.3 9.5 16.7